## Computed reaction enthalpies from bond strengths (gas phase, 298.15 K, bond dissociation enthalpies in kJ/mol, machine-learned potential, ±3 kJ/mol)

C=Cc1cccc(C(=O)OCC(=O)OC)c1 + ammonia, N -> COC(N)=O + C=Cc1cccc(C(=O)OC)c1; broken C-C in C=Cc1cccc(C(=O)OCC(=O)OC)c1 379, N-H in ammonia, N 449; formed C-N in COC(N)=O 436, C-H in C=Cc1cccc(C(=O)OC)c1 415; ΔH 828 - 851 = -23 kJ/mol

C=Cc1cccc(C(=O)OCC(C)=O)c1 + hydrogen bromide, Br -> CC(=O)Br + C=Cc1cccc(C(=O)OC)c1; broken C-C in C=Cc1cccc(C(=O)OCC(C)=O)c1 340, Br-H in hydrogen bromide, Br 365; formed C-Br in CC(=O)Br 290, C-H in C=Cc1cccc(C(=O)OC)c1 415; ΔH 705 - 705 = 0 kJ/mol